Enthalpies of isomers of C13H13NO3, calculated (isolated molecules, 298.15 K, from a machine-learned potential, ±0.012 eV):

isomer: relative enthalpy (eV)
- C=C(C)[C@@H]1C(=O)NC(=O)[C@@H]1Oc1ccccc1: 0.025
- C=C(C)[C@@H]1C(=O)NC(=O)[C@H]1Oc1ccccc1: 0.000